# Bond strengths (calculated, isolated molecules, 298.15 K, ±0.02 eV)

## Cc1ccc(-c2ccc(C(F)(F)F)cc2)s1

bond	radicals formed	bond dissociation enthalpy (eV)
C-C	Cc1cc[c]s1 + FC(F)(F)c1cc[c]cc1	5.374
C-F	Cc1ccc(-c2ccc([C](F)F)cc2)s1 + fluorine atom, [F]	5.105
C-H	Cc1[c]cc(-c2ccc(C(F)(F)F)cc2)s1 + hydrogen atom, [H]	5.008
C-H	Cc1c[c]c(-c2ccc(C(F)(F)F)cc2)s1 + hydrogen atom, [H]	4.979
C-H	Cc1ccc(-c2c[c]c(C(F)(F)F)cc2)s1 + hydrogen atom, [H]	4.944
C-H	Cc1ccc(-c2[c]cc(C(F)(F)F)cc2)s1 + hydrogen atom, [H]	4.904
C-C	Cc1ccc(-c2cc[c]cc2)s1 + F[C](F)F	4.817
C-C	methyl radical, [CH3] + FC(F)(F)c1ccc(-c2cc[c]s2)cc1	4.711
C-H	[CH2]c1ccc(-c2ccc(C(F)(F)F)cc2)s1 + hydrogen atom, [H]	3.703

## Cc1ccc(-c2ccc(C)s2)cc1

bond	radicals formed	bond dissociation enthalpy (eV)
C-C	Cc1cc[c]cc1 + Cc1cc[c]s1	5.363
C-H	Cc1ccc(-c2c[c]c(C)s2)cc1 + hydrogen atom, [H]	4.994
C-H	Cc1ccc(-c2[c]cc(C)s2)cc1 + hydrogen atom, [H]	4.977
C-H	Cc1[c]cc(-c2ccc(C)s2)cc1 + hydrogen atom, [H]	4.875
C-H	Cc1c[c]c(-c2ccc(C)s2)cc1 + hydrogen atom, [H]	4.873
C-C	Cc1ccc(-c2cc[c]s2)cc1 + methyl radical, [CH3]	4.690
C-C	methyl radical, [CH3] + Cc1ccc(-c2cc[c]cc2)s1	4.491
C-H	[CH2]c1ccc(-c2ccc(C)s2)cc1 + hydrogen atom, [H]	3.816
C-H	[CH2]c1ccc(-c2ccc(C)cc2)s1 + hydrogen atom, [H]	3.692

## Cc1ccc(-c2ccccc2)s1

bond	radicals formed	bond dissociation enthalpy (eV)
C-C	Cc1cc[c]s1 + phenyl radical, [c]1ccccc1	5.345
C-H	Cc1[c]cc(-c2ccccc2)s1 + hydrogen atom, [H]	4.997
C-H	Cc1c[c]c(-c2ccccc2)s1 + hydrogen atom, [H]	4.977
C-H	Cc1ccc(-c2cc[c]cc2)s1 + hydrogen atom, [H]	4.902
C-H	Cc1ccc(-c2c[c]ccc2)s1 + hydrogen atom, [H]	4.881
C-H	Cc1ccc(-c2[c]cccc2)s1 + hydrogen atom, [H]	4.878
C-C	methyl radical, [CH3] + [c]1ccc(-c2ccccc2)s1	4.694
C-H	[CH2]c1ccc(-c2ccccc2)s1 + hydrogen atom, [H]	3.696

## Cc1ccc(Br)s1

bond	radicals formed	bond dissociation enthalpy (eV)
C-H	Cc1c[c]c(Br)s1 + hydrogen atom, [H]	5.058
C-H	Cc1[c]cc(Br)s1 + hydrogen atom, [H]	4.993
C-C	methyl radical, [CH3] + Brc1cc[c]s1	4.700
C-H	[CH2]c1ccc(Br)s1 + hydrogen atom, [H]	3.755
C-Br	Cc1cc[c]s1 + bromine atom, [Br]	3.631

## Cc1ccc(C#N)s1

bond	radicals formed	bond dissociation enthalpy (eV)
C-C	Cc1cc[c]s1 + [C]#N	5.973
C-H	Cc1c[c]c(C#N)s1 + hydrogen atom, [H]	5.068
C-H	Cc1[c]cc(C#N)s1 + hydrogen atom, [H]	5.036
C-C	methyl radical, [CH3] + N#Cc1cc[c]s1	4.735
C-H	[CH2]c1ccc(C#N)s1 + hydrogen atom, [H]	3.756

## Cc1ccc(C(C)(C)C)s1

bond	radicals formed	bond dissociation enthalpy (eV)
C-H	Cc1[c]cc(C(C)(C)C)s1 + hydrogen atom, [H]	4.986
C-H	Cc1c[c]c(C(C)(C)C)s1 + hydrogen atom, [H]	4.964
C-C	methyl radical, [CH3] + CC(C)(C)c1cc[c]s1	4.681
C-C	Cc1cc[c]s1 + tert-butyl radical, C[C](C)C	4.544
C-H	[CH2]C(C)(C)c1ccc(C)s1 + hydrogen atom, [H]	4.447
C-H	[CH2]c1ccc(C(C)(C)C)s1 + hydrogen atom, [H]	3.752
C-C	C[C](C)c1ccc(C)s1 + methyl radical, [CH3]	3.153

## Cc1ccc(C(F)(F)F)s1

bond	radicals formed	bond dissociation enthalpy (eV)
C-F	Cc1ccc([C](F)F)s1 + fluorine atom, [F]	5.090
C-H	Cc1c[c]c(C(F)(F)F)s1 + hydrogen atom, [H]	5.064
C-H	Cc1[c]cc(C(F)(F)F)s1 + hydrogen atom, [H]	5.032
C-C	Cc1cc[c]s1 + F[C](F)F	4.934
C-C	methyl radical, [CH3] + FC(F)(F)c1cc[c]s1	4.730
C-H	[CH2]c1ccc(C(F)(F)F)s1 + hydrogen atom, [H]	3.793

## Cc1ccc(C(N)=O)s1

bond	radicals formed	bond dissociation enthalpy (eV)
C-H	Cc1[c]cc(C(N)=O)s1 + hydrogen atom, [H]	5.004
C-H	Cc1c[c]c(C(N)=O)s1 + hydrogen atom, [H]	4.952
N-H	Cc1ccc(C([NH])=O)s1 + hydrogen atom, [H]	4.774
C-C	methyl radical, [CH3] + NC(=O)c1cc[c]s1	4.701
C-C	Cc1cc[c]s1 + N[C]=O	4.590
C-N	Cc1ccc([C]=O)s1 + amino radical, [NH2]	4.186
C-H	[CH2]c1ccc(C(N)=O)s1 + hydrogen atom, [H]	3.738